Vibrations, computed (gas phase, harmonic)

**CC[C@H]1CCCN[C@H](CO)CC1, C10H21NO**

Harmonic vibrations (cm^-1): 61, 99, 114, 126, 162, 188, 216, 253, 254, 290, 295, 327, 386, 409, 428, 483, 499, 531, 566, 577, 724, 752, 801, 821, 852, 863, 890, 920, 935, 970, 998, 1034, 1043, 1062, 1081, 1098, 1108, 1111, 1146, 1160, 1166, 1180, 1194, 1225, 1264, 1272, 1280, 1292, 1314, 1320, 1344, 1357, 1371, 1376, 1386, 1393, 1399, 1403, 1412, 1416, 1420, 1446, 1478, 1486, 1486, 1492, 1494, 1502, 1507, 1510, 1517, 1518, 2980, 2996, 3000, 3006, 3015, 3024, 3026, 3035, 3037, 3043, 3053, 3055, 3060, 3064, 3069, 3085, 3093, 3107, 3121, 3559, 3722
Zero-point energy: 807 kJ/mol
Entropy at 298.15 K (vibrations below 60 cm^-1 counted as 60): 459.5 J/(mol K)
Rotational constants (GHz): 1.700, 0.504, 0.438

**CC[C@H]1CCCN[C@H](OCC(N)=O)[C@H]1[C@H](NN)[C@H](O)Br, C12H25BrN4O3**

Harmonic vibrations (cm^-1): 24, 38, 39, 64, 65, 75, 106, 118, 130, 144, 168, 188, 197, 220, 226, 228, 248, 259, 282, 292, 301, 313, 327, 332, 366, 386, 407, 445, 482, 486, 516, 538, 554, 579, 598, 630, 642, 679, 710, 740, 751, 778, 821, 837, 849, 856, 862, 894, 899, 926, 955, 978, 997, 1033, 1048, 1056, 1064, 1086, 1093, 1095, 1111, 1126, 1135, 1156, 1170, 1192, 1213, 1229, 1238, 1241, 1263, 1278, 1287, 1297, 1305, 1313, 1318, 1323, 1337, 1343, 1356, 1373, 1378, 1385, 1392, 1395, 1415, 1417, 1428, 1431, 1437, 1481, 1484, 1492, 1496, 1498, 1505, 1512, 1517, 1520, 1559, 1632, 1662, 1771, 2998, 3007, 3009, 3021, 3025, 3027, 3031, 3039, 3058, 3064, 3068, 3074, 3075, 3080, 3092, 3111, 3113, 3146, 3483, 3490, 3532, 3593, 3598, 3604, 3742
Zero-point energy: 1032 kJ/mol
Entropy at 298.15 K (vibrations below 60 cm^-1 counted as 60): 643.6 J/(mol K)
Rotational constants (GHz): 0.331, 0.209, 0.156

**CC[C@H]1CCCN[C@H](OCC(N)=O)[C@@H]1[C@H](NN)[C@H](O)Br, C12H25BrN4O3**

Harmonic vibrations (cm^-1): 23, 36, 48, 52, 68, 91, 97, 107, 112, 122, 148, 170, 210, 214, 226, 240, 248, 270, 288, 298, 309, 326, 339, 376, 384, 401, 407, 421, 449, 476, 499, 541, 546, 570, 587, 623, 645, 696, 721, 770, 800, 806, 811, 842, 855, 882, 898, 918, 921, 961, 991, 1017, 1029, 1038, 1045, 1052, 1076, 1092, 1096, 1106, 1120, 1128, 1133, 1149, 1157, 1172, 1206, 1216, 1238, 1246, 1261, 1262, 1275, 1296, 1304, 1311, 1319, 1329, 1342, 1348, 1368, 1376, 1381, 1388, 1391, 1398, 1409, 1414, 1416, 1421, 1444, 1487, 1491, 1495, 1505, 1508, 1516, 1518, 1523, 1528, 1541, 1618, 1663, 1769, 2966, 3009, 3010, 3024, 3033, 3036, 3037, 3047, 3054, 3060, 3064, 3067, 3083, 3084, 3104, 3110, 3122, 3220, 3459, 3505, 3530, 3544, 3572, 3576, 3723
Zero-point energy: 1034 kJ/mol
Entropy at 298.15 K (vibrations below 60 cm^-1 counted as 60): 644.7 J/(mol K)
Rotational constants (GHz): 0.277, 0.248, 0.173

**CC[C@H]1CCCN[C@H](OCC(N)=O)[C@@H]1[C@@H](NN)[C@@H](O)Br, C12H25BrN4O3**

Harmonic vibrations (cm^-1): 19, 36, 42, 47, 75, 83, 95, 106, 124, 146, 160, 170, 188, 198, 213, 234, 247, 255, 265, 287, 298, 310, 325, 350, 355, 370, 423, 427, 465, 483, 506, 532, 540, 551, 615, 629, 679, 694, 717, 739, 758, 795, 804, 829, 874, 894, 905, 913, 918, 942, 982, 1021, 1028, 1037, 1044, 1057, 1066, 1095, 1098, 1102, 1118, 1121, 1122, 1144, 1164, 1174, 1201, 1225, 1228, 1249, 1258, 1264, 1284, 1294, 1300, 1307, 1329, 1338, 1346, 1351, 1364, 1371, 1382, 1385, 1390, 1395, 1404, 1414, 1421, 1424, 1460, 1488, 1492, 1494, 1495, 1499, 1506, 1514, 1522, 1529, 1530, 1608, 1661, 1776, 2984, 3012, 3019, 3026, 3034, 3036, 3039, 3043, 3044, 3050, 3061, 3080, 3087, 3090, 3102, 3107, 3126, 3126, 3462, 3498, 3572, 3572, 3599, 3608, 3742
Zero-point energy: 1033 kJ/mol
Entropy at 298.15 K (vibrations below 60 cm^-1 counted as 60): 647.2 J/(mol K)
Rotational constants (GHz): 0.290, 0.244, 0.172

**CC[C@H]1CCCNC1, C7H15N**

Harmonic vibrations (cm^-1): 83, 135, 218, 239, 247, 346, 381, 436, 448, 460, 559, 767, 788, 822, 878, 890, 938, 946, 961, 1014, 1045, 1068, 1078, 1135, 1162, 1163, 1184, 1192, 1241, 1276, 1294, 1316, 1323, 1348, 1363, 1382, 1394, 1403, 1417, 1430, 1483, 1487, 1493, 1494, 1503, 1508, 1514, 1517, 2914, 2925, 3000, 3013, 3020, 3037, 3039, 3054, 3070, 3079, 3082, 3089, 3110, 3119, 3537
Zero-point energy: 567 kJ/mol
Entropy at 298.15 K (vibrations below 60 cm^-1 counted as 60): 368.7 J/(mol K)
Rotational constants (GHz): 3.995, 1.329, 1.075

**CC[C@H]1CCCN[C@@H]1CSc1cnc2onnc2c1, C13H18N4OS**

Harmonic vibrations (cm^-1): 12, 24, 28, 78, 100, 122, 132, 164, 210, 237, 251, 254, 264, 291, 342, 358, 386, 397, 420, 434, 442, 452, 460, 553, 580, 594, 604, 651, 668, 714, 740, 775, 790, 803, 811, 813, 858, 894, 896, 928, 953, 955, 963, 970, 988, 991, 1036, 1056, 1083, 1098, 1100, 1126, 1140, 1164, 1175, 1205, 1217, 1237, 1248, 1259, 1288, 1290, 1298, 1307, 1310, 1341, 1345, 1371, 1380, 1383, 1384, 1388, 1400, 1420, 1423, 1452, 1457, 1484, 1485, 1494, 1494, 1502, 1510, 1511, 1515, 1626, 1640, 2922, 2931, 3011, 3022, 3034, 3038, 3040, 3061, 3066, 3071, 3086, 3092, 3107, 3118, 3125, 3182, 3211, 3506
Zero-point energy: 805 kJ/mol
Entropy at 298.15 K (vibrations below 60 cm^-1 counted as 60): 549.7 J/(mol K)
Rotational constants (GHz): 0.566, 0.213, 0.198